# Calculated bonds broken and formed (isolated molecules, 298.15 K, bond dissociation enthalpies in kJ/mol, from a machine-learned potential, ±2 kJ/mol)

CS(=O)(=O)c1ccc(C2CC2)[nH]1 + Cl (hydrogen chloride) → CS(=O)(=O)c1ccc(Cl)[nH]1 + C1CC1 (cyclopropane)
Broken: C-C in CS(=O)(=O)c1ccc(C2CC2)[nH]1 505.1, Cl-H in Cl (hydrogen chloride) 431.1
Formed: C-Cl in CS(=O)(=O)c1ccc(Cl)[nH]1 422.6, C-H in C1CC1 (cyclopropane) 454.7
ΔH = 936.2 - 877.3 = 58.9 kJ/mol

OCCc1ncc[nH]1 + Cl (hydrogen chloride) → OCC(Cl)c1ncc[nH]1 + [H][H] (hydrogen)
Broken: C-H in OCCc1ncc[nH]1 378.8, Cl-H in Cl (hydrogen chloride) 431.1
Formed: C-Cl in OCC(Cl)c1ncc[nH]1 314.4, H-H in [H][H] (hydrogen) 435.4
ΔH = 809.9 - 749.8 = 60.1 kJ/mol